Computed reaction enthalpies from bond strengths (isolated molecules, 298.15 K, bond dissociation enthalpies in kcal/mol, ±0.6 kcal/mol)

CS(=O)(=O)c1c[nH]c2cc(C3CC3)ccc12 + methane, C -> dimethyl sulfone, CS(C)(=O)=O + c1cc2ccc(C3CC3)cc2[nH]1; broken S-C in CS(=O)(=O)c1c[nH]c2cc(C3CC3)ccc12 92.4, C-H in methane, C 104.7; formed S-C in dimethyl sulfone, CS(C)(=O)=O 72.3, C-H in c1cc2ccc(C3CC3)cc2[nH]1 119.8; ΔH 197.1 - 192.1 = 5.0 kcal/mol